Conformers of C[C@]1(F)C[C@@H]2[C@H](NCO[C@@H]2COc2cc(Cl)nnn2)N1 (computed, isolated molecules, atoms numbered as in the SMILES, hydrogens last, from a machine-learned potential, ±0.4 kJ/mol)

conformer,shape,ΔE (kJ/mol)
1,O9-C10-C11-O12 64°; C10-C11-O12-C13 -97°; C11-O12-C13-C14 172°; C4 on C5 equatorial; N20 on C6 equatorial; C11 on C10 axial,0.00
2,O9-C10-C11-O12 161°; C10-C11-O12-C13 180°; C11-O12-C13-C14 -179°; C4 on C5 equatorial; N20 on C6 equatorial; C11 on C10 axial,4.42
3,O9-C10-C11-O12 62°; C10-C11-O12-C13 -178°; C11-O12-C13-C14 179°; C4 on C5 equatorial; N20 on C6 equatorial; C11 on C10 axial,4.49
4,O9-C10-C11-O12 169°; C10-C11-O12-C13 -81°; C11-O12-C13-C14 -179°; C4 on C5 equatorial; N20 on C6 equatorial; C11 on C10 axial,6.91
5,O9-C10-C11-O12 -71°; C10-C11-O12-C13 -175°; C11-O12-C13-C14 177°,16.45